Electron affinities of radicals, calculated (isolated molecules, 298.15 K, ±0.7 kcal/mol)

| radical | anion | electron affinity (kcal/mol) |
| --- | --- | --- |
| CN(C1=c2nccnc2=N[N]1)C1CCC2CCCC2N1 | CN(c1[n-]nc2nccnc12)C1CCC2CCCC2N1 | 58.0 |